Calculated isomers of C10H6F4N2 (isolated molecules, 298.15 K, machine-learned potential, ±3 kJ/mol)

| isomer | relative enthalpy (kJ/mol) |
| --- | --- |
| Fc1ccc(-c2cc(C(F)(F)F)n[nH]2)cc1 | 0.0 |
| Fc1ccc(-c2cc(C(F)(F)F)[nH]n2)cc1 | 1.7 |
| Fc1cc(-c2ccc(C(F)(F)F)cc2)[nH]n1 | 1.9 |